Isomers (calculated, isolated molecules, 298.15 K, from a machine-learned potential, ±0.4 kcal/mol)

C11H11F3N2O3S

| isomer | relative enthalpy (kcal/mol) |
| --- | --- |
| C[C@H]1C[C@H](C#Cc2ncns2)O[C@H](O)[C@@]1(O)C(F)(F)F | 1.6 |
| C[C@H]1C[C@@H](C#Cc2ncns2)O[C@H](O)[C@@]1(O)C(F)(F)F | 1.2 |
| C[C@H]1C[C@H](C#Cc2ncns2)O[C@@H](O)[C@]1(O)C(F)(F)F | 0.7 |
| C[C@H]1C[C@@H](C#Cc2ncns2)O[C@H](O)[C@]1(O)C(F)(F)F | 0.0 |

C5H6ClF3O2S

| isomer | relative enthalpy (kcal/mol) |
| --- | --- |
| FC(F)(F)OCC(=S)OCCCl | 13.9 |
| FC(F)(F)OCOC(=S)CCCl | 10.0 |
| FC(F)(F)O[C@H]1CCS[C@H](Cl)O1 | 4.3 |
| O=C(CCCl)SCOC(F)(F)F | 0.0 |